Computed reaction energies (isolated molecules, 298.15 K, from a machine-learned potential, ±0.02 eV)

reaction: type; heat of reaction (eV); ΔG (eV)
O=C(NCO)NCO + chlorine (ClCl) → O=C(NCO)NC(O)Cl + hydrogen chloride (Cl): chlorination of a saturated carbon; -1.277; -1.270
O=C(NCO)NCO + water (O) → NCO + O=C(O)NCO: hydrolysis of the C(=O)-N bond; 0.230; 0.134
O=C(NCO)NCO → O=CNC(=O)NCO + hydrogen ([H][H]): loss of hydrogen from the alcohol; 0.520; 0.114
O=C(NF)NB(O)O + water (O) → NB(O)O + O=C(O)NF: hydrolysis of the C(=O)-N bond; 0.452; 0.360
O=C(NF)NB(O)O + water (O) → NF + O=C(O)NB(O)O: hydrolysis of the C(=O)-N bond; -0.063; -0.111
C#CCNC(=S)NC + chlorine (ClCl) → C#CC(Cl)NC(=S)NC + hydrogen chloride (Cl): chlorination of a saturated carbon; -1.207; -1.139
C#CCNC(=S)NC + hydrogen ([H][H]) → C=CCNC(=S)NC: hydrogenation of the C#C bond to C=C; -1.850; -1.410
C#CCNC(=S)NC + chlorine (ClCl) → C#CCNC(=S)NCCl + hydrogen chloride (Cl): chlorination of a saturated carbon; -1.307; -1.238
C#CCNC(=S)NC + methane (C) → acetylene (C#C) + CCNC(=S)NC: exchange of groups with methane; 0.194; 0.218
C#CCNC(=S)NCF + chlorine (ClCl) → C#CCNC(=S)NC(F)Cl + hydrogen chloride (Cl): chlorination of a saturated carbon; -1.215; -1.210
C#CCNC(=S)NCF + methane (C) → acetylene (C#C) + CCNC(=S)NCF: exchange of groups with methane; 0.172; 0.185
C#CCNC(=S)NCF + hydrogen ([H][H]) → C=CCNC(=S)NCF: hydrogenation of the C#C bond to C=C; -1.823; -1.441
C#CCNC(=S)NCF + methane (C) → propyne (C#CC) + CNC(=S)NCF: exchange of groups with methane; 0.035; -0.017